Calculated conformers (isolated molecules, atoms numbered as in the SMILES, hydrogens last, ±0.4 kJ/mol)

COc1cc(Cc2ccccc2)on1:

| conformer | shape | relative energy (kJ/mol) |
| --- | --- | --- |
| 1 | C1-O2-C3-C4 -179°; C4-C5-C6-C7 103°; C5-C6-C7-C8 76° | 0.00 |
| 2 | C1-O2-C3-C4 179°; C4-C5-C6-C7 -101°; C5-C6-C7-C8 -94° | 0.49 |
| 3 | C1-O2-C3-C4 0°; C4-C5-C6-C7 0°; C5-C6-C7-C8 89° | 12.52 |
| 4 | C1-O2-C3-C4 5°; C4-C5-C6-C7 -89°; C5-C6-C7-C8 105° | 16.50 |

CC/C=C/Cl:

| conformer | shape | relative energy (kJ/mol) |
| --- | --- | --- |
| 1 | C1-C2-C3-C4 -118° | 0.00 |
| 2 | C1-C2-C3-C4 -1° | 0.81 |

CC/C=C\Cl:

| conformer | shape | relative energy (kJ/mol) |
| --- | --- | --- |
| 1 | C1-C2-C3-C4 115° | 0.00 |
| 2 | C1-C2-C3-C4 -1° | 14.45 |